**Computed enthalpies of homolysis (gas phase, 298.15 K, machine-learned potential, ±2 kJ/mol)**

CS(=O)(=O)c1cnc(CO)cn1

{"bond": "C-S", "radicals_formed": "[CH3] + O=[S](=O)c1cnc(CO)cn1", "enthalpy_of_homolysis_kj_per_mol": 306.8}
{"bond": "C-S", "radicals_formed": "C[S](=O)=O + OCc1cn[c]cn1", "enthalpy_of_homolysis_kj_per_mol": 316.9}
{"bond": "C-C", "radicals_formed": "CS(=O)(=O)c1cn[c]cn1 + [CH2]O", "enthalpy_of_homolysis_kj_per_mol": 408.5}
{"bond": "C-O", "radicals_formed": "[CH2]c1cnc(S(C)(=O)=O)cn1 + [OH]", "enthalpy_of_homolysis_kj_per_mol": 346.1}
{"bond": "C-H", "radicals_formed": "[CH2]S(=O)(=O)c1cnc(CO)cn1 + [H]", "enthalpy_of_homolysis_kj_per_mol": 438.4}
{"bond": "C-H", "radicals_formed": "CS(=O)(=O)c1[c]nc(CO)cn1 + [H]", "enthalpy_of_homolysis_kj_per_mol": 463.4}
{"bond": "C-H", "radicals_formed": "CS(=O)(=O)c1cnc([CH]O)cn1 + [H]", "enthalpy_of_homolysis_kj_per_mol": 322.9}
{"bond": "O-H", "radicals_formed": "CS(=O)(=O)c1cnc(C[O])cn1 + [H]", "enthalpy_of_homolysis_kj_per_mol": 444.7}
{"bond": "C-H", "radicals_formed": "CS(=O)(=O)c1cnc(CO)[c]n1 + [H]", "enthalpy_of_homolysis_kj_per_mol": 452.6}

FC(F)(F)c1ccc(C(F)(F)F)[nH]1

{"bond": "C-F", "radicals_formed": "[F] + F[C](F)c1ccc(C(F)(F)F)[nH]1", "enthalpy_of_homolysis_kj_per_mol": 496.2}
{"bond": "C-C", "radicals_formed": "F[C](F)F + FC(F)(F)c1cc[c][nH]1", "enthalpy_of_homolysis_kj_per_mol": 483.6}
{"bond": "C-H", "radicals_formed": "FC(F)(F)c1[c]cc(C(F)(F)F)[nH]1 + [H]", "enthalpy_of_homolysis_kj_per_mol": 506.1}
{"bond": "N-H", "radicals_formed": "FC(F)(F)C1=CC=C(C(F)(F)F)[N]1 + [H]", "enthalpy_of_homolysis_kj_per_mol": 414.8}